# Conformers, computed (isolated molecules, atoms numbered as in the SMILES, hydrogens last, ±0.1 kcal/mol)

## O=C(CC1CC1)[C@H](O)OC(F)(F)F

conformer,shape,relative energy (kcal/mol)
1,O1-C2-C3-C4 -134°; C2-C3-C4-C5 142°; O1-C2-C7-O8 4°; C2-C7-O8-H22 -15°; C2-C7-O9-C10 -154°; hydrogen bond O8-H···O1 2.01 Å,0.00
2,O1-C2-C3-C4 8°; C2-C3-C4-C5 156°; O1-C2-C7-O8 9°; C2-C7-O8-H22 -19°; C2-C7-O9-C10 -148°; hydrogen bond O8-H···O1 2.03 Å,0.08
3,O1-C2-C3-C4 -17°; C2-C3-C4-C5 -156°; O1-C2-C7-O8 4°; C2-C7-O8-H22 -15°; C2-C7-O9-C10 -147°; hydrogen bond O8-H···O1 2.02 Å,0.29
4,O1-C2-C3-C4 -83°; C2-C3-C4-C5 51°; O1-C2-C7-O8 14°; C2-C7-O8-H22 -22°; C2-C7-O9-C10 -146°; hydrogen bond O8-H···O1 2.06 Å,1.41

## NS(=O)(=O)c1cc2cnccc2cn1

conformer,shape,relative energy (kcal/mol)
1,H15-N1-S2-O3 177°; N1-S2-C5-C6 134°,0.00
2,H15-N1-S2-O3 143°; N1-S2-C5-C6 -123°,1.00
3,H15-N1-S2-O3 131°; N1-S2-C5-C6 0°,3.45

## N#CCC(=O)/C=C\CC(=O)O

conformer,shape,relative energy (kcal/mol)
1,C2-C3-C4-O5 -144°; C3-C4-C6-C7 177°; C6-C7-C8-C9 -178°; C7-C8-C9-O10 0°; C8-C9-O11-H18 -180°,0.00
2,C2-C3-C4-O5 139°; C3-C4-C6-C7 -168°; C6-C7-C8-C9 64°; C7-C8-C9-O10 10°; C8-C9-O11-H18 -179°,0.81
3,C2-C3-C4-O5 -146°; C3-C4-C6-C7 -159°; C6-C7-C8-C9 -94°; C7-C8-C9-O10 -100°; C8-C9-O11-H18 0°; hydrogen bond O11-H···O5 1.80 Å,1.01
4,C2-C3-C4-O5 -169°; C3-C4-C6-C7 179°; C6-C7-C8-C9 68°; C7-C8-C9-O10 12°; C8-C9-O11-H18 -179°,1.31

## NC(O)(O)Cc1ccc(Cl)cc1

conformer,shape,relative energy (kcal/mol)
1,H13-N1-C2-O3 -172°; N1-C2-O3-H15 -52°; N1-C2-O4-H16 33°; N1-C2-C5-C6 52°; C2-C5-C6-C7 -103°,0.00
2,H13-N1-C2-O3 -71°; N1-C2-O3-H15 -49°; N1-C2-O4-H16 -178°; N1-C2-C5-C6 174°; C2-C5-C6-C7 -98°,0.27
3,H13-N1-C2-O3 48°; N1-C2-O3-H15 -171°; N1-C2-O4-H16 -37°; N1-C2-C5-C6 -177°; C2-C5-C6-C7 -86°,1.34
4,H13-N1-C2-O3 -45°; N1-C2-O3-H15 -163°; N1-C2-O4-H16 42°; N1-C2-C5-C6 -55°; C2-C5-C6-C7 -78°,1.47
5,H13-N1-C2-O3 -60°; N1-C2-O3-H15 -43°; N1-C2-O4-H16 44°; N1-C2-C5-C6 -180°; C2-C5-C6-C7 -90°,1.50

## O=C(OCCO)c1cccc(S)c1

conformer,shape,relative energy (kcal/mol)
1,O1-C2-O3-C4 -5°; C2-O3-C4-C5 73°; O3-C4-C5-O6 -94°; C4-C5-O6-H18 45°; O1-C2-C7-C8 -1°; hydrogen bond O6-H···O1 1.92 Å,0.00
2,O1-C2-O3-C4 -1°; C2-O3-C4-C5 -178°; O3-C4-C5-O6 64°; C4-C5-O6-H18 -56°; O1-C2-C7-C8 -178°,0.18
3,O1-C2-O3-C4 0°; C2-O3-C4-C5 -178°; O3-C4-C5-O6 65°; C4-C5-O6-H18 -58°; O1-C2-C7-C8 2°,0.39
4,O1-C2-O3-C4 0°; C2-O3-C4-C5 -176°; O3-C4-C5-O6 64°; C4-C5-O6-H18 -57°; O1-C2-C7-C8 3°,0.42
5,O1-C2-O3-C4 1°; C2-O3-C4-C5 -87°; O3-C4-C5-O6 -62°; C4-C5-O6-H18 60°; O1-C2-C7-C8 2°,0.57

## NNc1cccc2ncoc12

conformer,shape,relative energy (kcal/mol)
1,H12-N1-N2-C3 -34°; N1-N2-C3-C4 -24°,0.00
2,H12-N1-N2-C3 148°; N1-N2-C3-C4 -22°,0.94
3,H12-N1-N2-C3 -33°; N1-N2-C3-C4 139°,1.18
4,H12-N1-N2-C3 -150°; N1-N2-C3-C4 -136°,3.44